Vibrations (calculated, gas phase, harmonic):

**CC(C)(C)[C@H]1CC[C@@H](Oc2ccccc2)C1=O, C15H20O2**

Harmonic vibrations (cm^-1): 26, 49, 58, 84, 128, 167, 178, 208, 237, 256, 263, 275, 287, 317, 326, 339, 378, 400, 420, 425, 491, 515, 520, 564, 590, 615, 630, 689, 704, 765, 780, 822, 838, 853, 883, 907, 931, 942, 951, 953, 964, 980, 986, 998, 1016, 1032, 1035, 1046, 1053, 1075, 1102, 1114, 1157, 1170, 1197, 1201, 1210, 1221, 1263, 1270, 1280, 1295, 1317, 1321, 1329, 1346, 1352, 1363, 1370, 1402, 1407, 1432, 1482, 1485, 1489, 1492, 1494, 1503, 1512, 1516, 1524, 1533, 1639, 1650, 1788, 3016, 3025, 3028, 3031, 3050, 3074, 3084, 3096, 3100, 3103, 3110, 3113, 3120, 3128, 3136, 3183, 3190, 3202, 3210, 3227
Zero-point energy: 8.704 eV
Entropy at 298.15 K (vibrations below 60 cm^-1 counted as 60): 525.6 J/(mol K)
Rotational constants (GHz): 0.822, 0.313, 0.295

**Br[C@H]1O[C@@H]1C1CCC1, C6H9BrO**

Harmonic vibrations (cm^-1): 72, 96, 144, 182, 226, 348, 382, 564, 663, 709, 760, 795, 802, 913, 939, 950, 967, 985, 1046, 1084, 1121, 1138, 1163, 1210, 1253, 1256, 1264, 1269, 1280, 1282, 1304, 1385, 1463, 1483, 1492, 1519, 3060, 3066, 3069, 3072, 3122, 3128, 3140, 3142, 3179
Zero-point energy: 3.812 eV
Entropy at 298.15 K (vibrations below 60 cm^-1 counted as 60): 380.7 J/(mol K)
Rotational constants (GHz): 5.769, 0.526, 0.517